Conformers of OC[C@H]1CCC[C@@H](C(F)(F)F)N1, computed (isolated molecules, atoms numbered as in the SMILES, hydrogens last, ±0.4 kJ/mol):

conformer,shape,ΔE (kJ/mol)
1,H13-O1-C2-C3 -42°; O1-C2-C3-C4 -61°; C6-C7-C8-F9 -65°; C2 on C3 equatorial; C8 on C7 equatorial; hydrogen bond O1-H···N12 2.30 Å,0.00
2,H13-O1-C2-C3 169°; O1-C2-C3-C4 178°; C6-C7-C8-F9 -65°; C2 on C3 equatorial; C8 on C7 equatorial,1.04
3,H13-O1-C2-C3 -72°; O1-C2-C3-C4 180°; C6-C7-C8-F9 -65°; C2 on C3 equatorial; C8 on C7 equatorial,2.97
4,H13-O1-C2-C3 -166°; O1-C2-C3-C4 -62°; C6-C7-C8-F9 -52°; C2 on C3 equatorial; C8 on C7 equatorial,7.96
5,H13-O1-C2-C3 -177°; O1-C2-C3-C4 67°; C6-C7-C8-F9 176°; C2 on C3 equatorial; C8 on C7 equatorial,8.03